Enthalpies of isomers of C8H12N2O, calculated (isolated molecules, 298.15 K, from a machine-learned potential, ±2 kJ/mol)

| isomer | ΔH relative to the lowest isomer listed (kJ/mol) |
| --- | --- |
| NC[C@@](N)(O)c1ccccc1 | 0 |
| NC[C@@H](O)c1ccc(N)cc1 | 15 |
| COc1ccnc(C(C)C)n1 | 18 |
| NC[C@H]1C=C[C@@H](C(N)=O)C=C1 | 42 |
| C=C(C)C[C@@H](C#N)NC(C)=O | 48 |
| COCN(C)c1cccnc1 | 124 |
| [N-]=[N+]=C[C@@H]1CCC[C@@H](C=O)C1 | 190 |
| C=C(CC#N)CO/C=C/CN | 206 |